Bond dissociation enthalpies of OB(O)C1C=N1, calculated (isolated molecules, 298.15 K, from a machine-learned potential, ±0.4 kcal/mol)

{"bond": "B-O", "radicals_formed": "hydroxyl radical, [OH] + O[B]C1C=N1", "bond_dissociation_enthalpy_kcal_per_mol": 150.1}
{"bond": "O-H", "radicals_formed": "[O]B(O)C1C=N1 + hydrogen atom, [H]", "bond_dissociation_enthalpy_kcal_per_mol": 116.3}
{"bond": "C-B", "radicals_formed": "O[B]O + [CH]1C=N1", "bond_dissociation_enthalpy_kcal_per_mol": 108.8}
{"bond": "C-H", "radicals_formed": "OB(O)C1[C]=N1 + hydrogen atom, [H]", "bond_dissociation_enthalpy_kcal_per_mol": 98.4}
{"bond": "C-H", "radicals_formed": "OB(O)[C]1C=N1 + hydrogen atom, [H]", "bond_dissociation_enthalpy_kcal_per_mol": 94.4}